# Enthalpies of isomers, calculated (isolated molecules, 298.15 K)

## C7H10OS (±0.008 eV)

isomer,relative enthalpy (eV)
C#CC[C@H](C=C)[S@](C)=O,0.014
C#CC[C@H](C=C)[S@@](C)=O,0.000

## C7H6F3NS (±0.02 eV)

isomer,relative enthalpy (eV)
FC(F)(F)[C@H]1CN1c1cccs1,1.513
CSc1cnccc1C(F)(F)F,0.318
CSc1ccnc(C(F)(F)F)c1,0.098
CSc1ccc(C(F)(F)F)cn1,0.000

## C11H15Cl (±0.01 eV)

isomer,relative enthalpy (eV)
C#CC[C@H](C=C)C[C@H](C=C)CCl,0.058
C#CC[C@H](C=C)C[C@@H](C=C)CCl,0.000

## C9H9ClFN5O2S (±0.013 eV)

isomer,relative enthalpy (eV)
C[C@]1(Nc2snnc2Cl)C[C@H](N)c2oc(F)nc2O1,0.140
C[C@]1(Nc2snnc2Cl)C[C@@H](N)c2oc(F)nc2O1,0.000